**Electron affinities of radicals (computed, isolated molecules, 298.15 K, ±2 kJ/mol)**

radical,anion,electron affinity (kJ/mol)
CCc1cccc(C([NH])=O)c1,CCc1cccc(C([NH-])=O)c1,291.4
[O]CN1CCC([N+](=O)[O-])C1,O=[N+]([O-])C1CCN(C[O-])C1,261.2
[N-]=[N+]=Cc1ncccc1C([O])=O,[N-]=[N+]=Cc1ncccc1C(=O)[O-],384.1
CCC1=Cc2cccc(CO)c2[N]1,CCc1cc2cccc(CO)c2[n-]1,272.5
C=C([S])C1CC1,C=C([S-])C1CC1,208.9
O=C([CH]Cl)c1cccc(F)c1,O=C([CH-]Cl)c1cccc(F)c1,236.2
N#CC=C[C](C=O)c1ccc(C#N)cc1,N#CC=C[C-](C=O)c1ccc(C#N)cc1,318.1
[C]#CC=CCOCC=C,[C-]#CC=CCOCC=C,321.5